Conformers, calculated (isolated molecules, atoms numbered as in the SMILES, hydrogens last, ±0.4 kJ/mol)

COC(=O)N1CCCC[C@](OC(F)(F)F)([N+](=O)[O-])C1

conformer	shape	ΔE (kJ/mol)
1	C1-O2-C3-O4 1°; O2-C3-N5-C6 -8°; C9-C10-O11-C12 -49°; C10-O11-C12-F13 -43°; C9-C10-N16-O17 173°	0.0
2	C1-O2-C3-O4 6°; O2-C3-N5-C6 -177°; C9-C10-O11-C12 -47°; C10-O11-C12-F13 -36°; C9-C10-N16-O17 149°	1.0
3	C1-O2-C3-O4 -3°; O2-C3-N5-C6 5°; C9-C10-O11-C12 -46°; C10-O11-C12-F13 -157°; C9-C10-N16-O17 -34°	5.4
4	C1-O2-C3-O4 1°; O2-C3-N5-C6 -2°; C9-C10-O11-C12 -178°; C10-O11-C12-F13 132°; C9-C10-N16-O17 97°	8.0

COC(=O)N1CCCC[C@H]1/N=C\c1[nH]c(C(C)C)cc1C(N)=O

conformer	shape	ΔE (kJ/mol)
1	C1-O2-C3-O4 -1°; O2-C3-N5-C6 13°; C9-C10-N11-C12 -115°; N11-C12-C13-N14 -35°; N14-C15-C16-C17 176°; hydrogen bond N14-H···O4 1.79 Å	0.0
2	C1-O2-C3-O4 0°; O2-C3-N5-C6 13°; C9-C10-N11-C12 -115°; N11-C12-C13-N14 -37°; N14-C15-C16-C17 -63°; hydrogen bond N14-H···O4 1.78 Å	0.1
3	C1-O2-C3-O4 2°; O2-C3-N5-C6 -1°; C9-C10-N11-C12 -114°; N11-C12-C13-N14 -38°; N14-C15-C16-C17 63°; hydrogen bond N14-H···O4 1.77 Å	14.1
4	C1-O2-C3-O4 0°; O2-C3-N5-C6 11°; C9-C10-N11-C12 -115°; N11-C12-C13-N14 -38°; N14-C15-C16-C17 -178°; hydrogen bond N14-H···O4 1.79 Å	19.5

COC(=O)N1CCCC[C@H]2C[C@H]3OCCC[C@]231

conformer	shape	ΔE (kJ/mol)
1	C1-O2-C3-O4 0°; O2-C3-N5-C6 15°; C11 on C12 equatorial; N5 on C17 axial; C10 on C17 equatorial	0.0
2	C1-O2-C3-O4 6°; O2-C3-N5-C6 -171°; C11 on C12 equatorial; N5 on C17 axial; C10 on C17 equatorial	0.5
3	C1-O2-C3-O4 1°; O2-C3-N5-C6 16°; C11 on C12 equatorial; N5 on C17 axial; C10 on C17 equatorial	4.2
4	C1-O2-C3-O4 -3°; O2-C3-N5-C6 -33°	12.4
5	C1-O2-C3-O4 8°; O2-C3-N5-C6 -170°	17.9

COC(=O)N1CCCC[C@H]2C[C@H]3OCCC[C@@]231

conformer	shape	ΔE (kJ/mol)
1	C1-O2-C3-O4 3°; O2-C3-N5-C6 179°	0.0
2	C1-O2-C3-O4 1°; O2-C3-N5-C6 1°	3.6
3	C1-O2-C3-O4 0°; O2-C3-N5-C6 -170°	5.2
4	C1-O2-C3-O4 -1°; O2-C3-N5-C6 15°	10.0